# Conformers, calculated (gas phase, atoms numbered as in the SMILES, hydrogens last, from a machine-learned potential, ±0.1 kcal/mol)

## CC(C)c1ccc(Sc2c[nH]c(C(F)(F)F)c2)c(C(=O)O)c1

{"conformer": "1", "shape": "C1-C2-C4-C5 -123°; C6-C7-S8-C9 -14°; C7-S8-C9-C10 108°; N11-C12-C13-F14 47°; C7-C18-C19-O20 -161°", "energy_above_the_lowest_kcal_per_mol": 0.00}
{"conformer": "2", "shape": "C1-C2-C4-C5 -62°; C6-C7-S8-C9 131°; C7-S8-C9-C10 121°; N11-C12-C13-F14 76°; C7-C18-C19-O20 -35°", "energy_above_the_lowest_kcal_per_mol": 1.48}
{"conformer": "3", "shape": "C1-C2-C4-C5 60°; C6-C7-S8-C9 84°; C7-S8-C9-C10 84°; N11-C12-C13-F14 -78°; C7-C18-C19-O20 42°", "energy_above_the_lowest_kcal_per_mol": 1.63}
{"conformer": "4", "shape": "C1-C2-C4-C5 62°; C6-C7-S8-C9 -139°; C7-S8-C9-C10 53°; N11-C12-C13-F14 -39°; C7-C18-C19-O20 -130°", "energy_above_the_lowest_kcal_per_mol": 2.01}
{"conformer": "5", "shape": "C1-C2-C4-C5 -60°; C6-C7-S8-C9 135°; C7-S8-C9-C10 -65°; N11-C12-C13-F14 82°; C7-C18-C19-O20 -51°", "energy_above_the_lowest_kcal_per_mol": 2.04}

## CC(C)c1ccc([N+](=O)[O-])c(OCC2(CN)CCCC2)c1

{"conformer": "1", "shape": "C1-C2-C4-C5 -122°; C6-C7-N8-O9 141°; C7-C11-O12-C13 177°; C11-O12-C13-C14 -177°; O12-C13-C14-C15 -178°", "energy_above_the_lowest_kcal_per_mol": 0.00}
{"conformer": "2", "shape": "C1-C2-C4-C5 63°; C6-C7-N8-O9 37°; C7-C11-O12-C13 -179°; C11-O12-C13-C14 179°; O12-C13-C14-C15 -58°", "energy_above_the_lowest_kcal_per_mol": 0.55}
{"conformer": "3", "shape": "C1-C2-C4-C5 63°; C6-C7-N8-O9 37°; C7-C11-O12-C13 177°; C11-O12-C13-C14 -176°; O12-C13-C14-C15 -60°; hydrogen bond N16-H···O10 2.19 Å", "energy_above_the_lowest_kcal_per_mol": 0.84}
{"conformer": "4", "shape": "C1-C2-C4-C5 -115°; C6-C7-N8-O9 38°; C7-C11-O12-C13 -176°; C11-O12-C13-C14 176°; O12-C13-C14-C15 -65°", "energy_above_the_lowest_kcal_per_mol": 1.15}
{"conformer": "5", "shape": "C1-C2-C4-C5 -60°; C6-C7-N8-O9 139°; C7-C11-O12-C13 116°; C11-O12-C13-C14 158°; O12-C13-C14-C15 -60°", "energy_above_the_lowest_kcal_per_mol": 2.03}

## CC(C)c1ccc([Si](C)(C)C)cc1O

{"conformer": "1", "shape": "C1-C2-C4-C5 -62°; C6-C7-Si8-C9 179°; C12-C13-O14-H34 0°", "energy_above_the_lowest_kcal_per_mol": 0.00}
{"conformer": "2", "shape": "C1-C2-C4-C5 -116°; C6-C7-Si8-C9 -179°; C12-C13-O14-H34 -1°", "energy_above_the_lowest_kcal_per_mol": 0.12}
{"conformer": "3", "shape": "C1-C2-C4-C5 -117°; C6-C7-Si8-C9 -65°; C12-C13-O14-H34 178°", "energy_above_the_lowest_kcal_per_mol": 1.52}
{"conformer": "4", "shape": "C1-C2-C4-C5 -116°; C6-C7-Si8-C9 -40°; C12-C13-O14-H34 -179°", "energy_above_the_lowest_kcal_per_mol": 1.59}

## CC(C)c1ccc2c(CC#N)c(P(C)C)cnc2c1

{"conformer": "1", "shape": "C1-C2-C4-C5 161°; C7-C8-C9-C10 -78°; C8-C12-P13-C14 -82°", "energy_above_the_lowest_kcal_per_mol": 0.00}
{"conformer": "2", "shape": "C1-C2-C4-C5 -65°; C7-C8-C9-C10 -72°; C8-C12-P13-C14 -123°", "energy_above_the_lowest_kcal_per_mol": 0.08}
{"conformer": "3", "shape": "C1-C2-C4-C5 -60°; C7-C8-C9-C10 -75°; C8-C12-P13-C14 -108°", "energy_above_the_lowest_kcal_per_mol": 0.12}
{"conformer": "4", "shape": "C1-C2-C4-C5 -104°; C7-C8-C9-C10 71°; C8-C12-P13-C14 124°", "energy_above_the_lowest_kcal_per_mol": 0.51}

## CC(C)c1ccc2c(CCc3csc([N+](=O)[O-])c3)cccc2c1

{"conformer": "1", "shape": "C1-C2-C4-C5 -62°; C7-C8-C9-C10 -74°; C8-C9-C10-C11 -57°; C9-C10-C11-C12 -97°; S13-C14-N15-O16 -180°", "energy_above_the_lowest_kcal_per_mol": 0.00}
{"conformer": "2", "shape": "C1-C2-C4-C5 64°; C7-C8-C9-C10 -75°; C8-C9-C10-C11 -60°; C9-C10-C11-C12 93°; S13-C14-N15-O16 180°", "energy_above_the_lowest_kcal_per_mol": 0.02}
{"conformer": "3", "shape": "C1-C2-C4-C5 -162°; C7-C8-C9-C10 -74°; C8-C9-C10-C11 -57°; C9-C10-C11-C12 -98°; S13-C14-N15-O16 180°", "energy_above_the_lowest_kcal_per_mol": 0.29}
{"conformer": "4", "shape": "C1-C2-C4-C5 123°; C7-C8-C9-C10 75°; C8-C9-C10-C11 58°; C9-C10-C11-C12 -97°; S13-C14-N15-O16 -180°", "energy_above_the_lowest_kcal_per_mol": 0.51}
{"conformer": "5", "shape": "C1-C2-C4-C5 64°; C7-C8-C9-C10 79°; C8-C9-C10-C11 -178°; C9-C10-C11-C12 112°; S13-C14-N15-O16 0°", "energy_above_the_lowest_kcal_per_mol": 1.22}

## CC(C)c1ccc2c(c1)CCCC2

{"conformer": "1", "shape": "C1-C2-C4-C5 -62°", "energy_above_the_lowest_kcal_per_mol": 0.00}
{"conformer": "2", "shape": "C1-C2-C4-C5 118°", "energy_above_the_lowest_kcal_per_mol": 0.06}
{"conformer": "3", "shape": "C1-C2-C4-C5 -118°", "energy_above_the_lowest_kcal_per_mol": 2.35}
{"conformer": "4", "shape": "C1-C2-C4-C5 -65°", "energy_above_the_lowest_kcal_per_mol": 2.42}